**Geometry (calculated, isolated molecules, Å, at the energy minimum)**

N#Cc1ccc(COCN)cc1, C9H10N2O

22
C9H10N2O
N -4.92 -1.68 -2.27
C -3.94 -1.40 -1.73
C -2.72 -1.06 -1.05
C -1.87 -0.11 -1.60
C -0.69 0.22 -0.94
C -0.35 -0.40 0.26
C 0.92 -0.07 0.99
O 1.65 0.91 0.28
C 2.87 1.22 0.94
N 3.61 2.20 0.23
C -1.22 -1.35 0.80
C -2.40 -1.68 0.15
H -2.13 0.37 -2.53
H -0.02 0.96 -1.36
H 1.52 -0.98 1.10
H 0.68 0.29 2.00
H 2.65 1.59 1.95
H 3.47 0.31 1.03
H 3.09 3.06 0.14
H 3.84 1.87 -0.70
H -0.97 -1.83 1.73
H -3.07 -2.42 0.57

Rotational constants (GHz): 3.550, 0.358, 0.327

N#Cc1ccc(CC(=O)OC(=O)CC(N)=O)cc1, C12H10N2O4

28
C12H10N2O4
N -0.08 -6.17 -1.74
C 0.16 -5.13 -1.30
C 0.46 -3.83 -0.75
C 0.12 -2.68 -1.46
C 0.40 -1.44 -0.93
C 1.03 -1.32 0.31
C 1.32 0.04 0.87
C 0.08 0.78 1.28
O -1.03 0.35 1.34
O 0.43 2.05 1.69
C -0.47 3.09 1.65
O -0.34 3.99 2.42
C -1.52 3.06 0.57
C -0.93 2.89 -0.83
N -1.39 3.77 -1.74
O -0.14 2.01 -1.10
C 1.36 -2.47 1.01
C 1.08 -3.73 0.49
H -0.37 -2.77 -2.43
H 0.13 -0.54 -1.47
H 1.83 0.67 0.14
H 1.97 -0.02 1.75
H -2.08 3.99 0.66
H -2.19 2.22 0.74
H -1.05 3.70 -2.69
H -2.00 4.52 -1.50
H 1.85 -2.39 1.98
H 1.35 -4.63 1.04

Rotational constants (GHz): 1.005, 0.192, 0.171

NC(=O)c1ccc(CO[C@H]2NS[C@H]3[C@H](/C=N\O)[C@@H](S)CC[C@H]32)cn1, C15H20N4O3S2

44
C15H20N4O3S2
N 4.77 2.71 -1.45
C 4.70 2.70 -0.11
O 5.66 2.84 0.63
C 3.31 2.48 0.44
C 3.13 2.45 1.81
C 1.84 2.24 2.29
C 0.80 2.08 1.39
C -0.61 1.81 1.83
O -0.93 0.51 1.36
C -2.30 0.21 1.33
N -3.01 1.16 0.48
S -2.65 0.75 -1.16
C -2.26 -1.01 -0.82
C -0.82 -1.34 -1.23
C -0.49 -0.96 -2.65
N -1.05 -1.36 -3.72
O -2.10 -2.27 -3.47
C -0.51 -2.83 -0.95
S 1.28 -3.08 -0.79
C -1.31 -3.36 0.25
C -1.53 -2.26 1.28
C -2.46 -1.18 0.70
C 1.10 2.14 0.03
N 2.32 2.33 -0.45
H 3.93 2.57 -1.99
H 5.66 2.84 -1.90
H 3.98 2.58 2.45
H 1.66 2.20 3.36
H -0.70 1.85 2.92
H -1.30 2.53 1.39
H -2.74 0.27 2.33
H -4.01 1.06 0.64
H -2.96 -1.63 -1.37
H -0.18 -0.74 -0.59
H 0.32 -0.27 -2.83
H -2.41 -2.46 -4.35
H -0.76 -3.42 -1.84
H 1.45 -2.26 0.26
H -2.29 -3.72 -0.10
H -0.79 -4.21 0.68
H -1.97 -2.67 2.19
H -0.57 -1.81 1.55
H -3.49 -1.48 0.87
H 0.30 2.01 -0.69

Rotational constants (GHz): 0.291, 0.132, 0.116

NC(=O)c1ccc(CO[C@H]2NS[C@H]3[C@@H](/C=N\O)[C@H](S)CC[C@@H]32)cn1, C15H20N4O3S2

44
C15H20N4O3S2
N -2.92 4.09 -5.96
C -3.40 3.09 -5.19
O -4.57 2.78 -5.12
C -2.34 2.35 -4.41
C -2.73 1.30 -3.59
C -1.74 0.63 -2.88
C -0.42 1.03 -3.02
C 0.69 0.33 -2.30
O 0.32 0.18 -0.93
C 1.27 -0.52 -0.18
N 2.48 0.30 0.01
S 3.36 -0.44 1.30
C 1.93 -1.39 1.95
C 1.70 -1.44 3.45
C 1.59 -0.07 4.07
N 1.69 0.19 5.32
O 1.90 -0.98 6.07
C 0.42 -2.27 3.73
S 0.69 -4.05 3.42
C -0.77 -1.81 2.88
C -0.46 -1.72 1.38
C 0.73 -0.81 1.21
C -0.14 2.10 -3.86
N -1.08 2.75 -4.55
H -3.56 4.63 -6.51
H -1.93 4.27 -5.96
H -3.77 1.04 -3.53
H -1.99 -0.19 -2.22
H 0.85 -0.67 -2.72
H 1.62 0.88 -2.38
H 1.57 -1.44 -0.70
H 2.15 1.21 0.34
H 2.06 -2.42 1.62
H 2.54 -1.95 3.94
H 1.44 0.81 3.46
H 1.99 -0.64 6.96
H 0.17 -2.17 4.78
H 1.58 -4.23 4.40
H -1.06 -0.82 3.23
H -1.61 -2.48 3.06
H -1.33 -1.33 0.85
H -0.25 -2.71 0.97
H 0.48 0.17 1.63
H 0.87 2.45 -3.98

Rotational constants (GHz): 0.463, 0.070, 0.067